Geometry and vibrations (computed, gas phase, Å, at the energy minimum):

C=Cc1noc(O[C@@]2(NN)C[C@H](B(O)O)[C@@H](SCC(F)F)N2)n1, C10H16BF2N5O4S

39
C=Cc1noc(O[C@@]2(NN)C[C@H](B(O)O)[C@@H](SCC(F)F)N2)n1
O 1.3988 -0.4582 0.2026
H 2.6370 1.5388 3.1525
N -0.7449 0.5855 0.7029
C -1.1990 1.1798 -0.5354
H -0.5660 5.0262 -0.9506
H 1.6478 2.6055 0.4216
N 1.0467 0.9129 2.1656
C 2.6704 -5.5354 0.4147
H -1.1143 -0.3290 0.9197
O -0.8935 4.8972 -0.0620
H -2.1012 1.8375 -3.0353
F -4.0385 0.5262 -1.7864
H -2.2644 1.3886 -0.4777
C 1.2460 -1.6480 0.7212
N 0.4062 -3.2150 2.0228
H -1.2324 2.4055 1.8009
H 1.2158 -5.6829 1.9450
H 2.8821 0.0929 2.4103
O -1.3246 3.3399 1.5813
H -0.2280 2.7713 -1.6469
O 0.3315 -1.8369 1.6901
F -3.5838 -1.0842 -3.1907
H 1.6304 1.4891 -0.9455
C 1.0449 1.8814 -0.1185
H 2.9456 -6.5787 0.4397
C 0.6729 0.7236 0.8080
C -3.5287 0.2563 -3.0189
N 2.4547 1.0077 2.3141
H 3.1693 -4.8859 -0.2897
B -0.8662 3.5909 0.3329
N 1.9007 -2.7128 0.3874
S -0.9610 0.0174 -1.9493
H -1.7443 0.5047 -4.1282
H 0.6281 0.2003 2.7522
C -2.1074 0.7511 -3.1316
C -0.3154 2.4298 -0.6141
H -4.1872 0.7175 -3.7558
C 1.7327 -5.0555 1.2330
C 1.3395 -3.6550 1.2180

Frequencies (harmonic, cm-1): 9, 21, 34, 41, 50, 54, 64, 70, 104, 116, 122, 138, 154, 160, 176, 203, 215, 237, 269, 290, 304, 320, 359, 366, 372, 383, 432, 495, 506, 510, 522, 528, 567, 590, 634, 661, 672, 681, 691, 703, 744, 746, 755, 780, 788, 804, 810, 836, 842, 869, 879, 915, 955, 956, 962, 970, 995, 998, 1013, 1016, 1024, 1037, 1070, 1089, 1096, 1109, 1142, 1176, 1178, 1204, 1235, 1241, 1252, 1292, 1300, 1312, 1312, 1328, 1334, 1340, 1378, 1385, 1402, 1405, 1412, 1451, 1455, 1461, 1466, 1497, 1526, 1544, 1650, 1686, 1693, 3058, 3060, 3085, 3098, 3113, 3122, 3154, 3162, 3202, 3262, 3469, 3503, 3574, 3596, 3763, 3906
Zero-point energy: 778 kJ/mol
Entropy at 298.15 K (vibrations below 60 cm^-1 counted as 60): 675.1 J/(mol K)
Rotational constants (GHz): 0.287, 0.167, 0.118

bromocyclobutane, BrC1CCC1, C4H7Br

12
BrC1CCC1
H -0.7118 -0.5512 1.5403
H 1.1894 -1.6278 0.3282
C -0.7460 -0.4867 0.4570
H 1.5242 0.9977 -0.9857
H 0.4137 -1.2208 -1.2210
C -0.5345 0.9432 -0.0490
H -0.9667 1.0673 -1.0397
Br -2.3599 -1.4185 -0.0734
C 0.5770 -0.8986 -0.1946
C 0.9719 0.5976 -0.1405
H -0.8528 1.7566 0.5970
H 1.4955 0.8412 0.7815

Frequencies (harmonic, cm-1): 154, 249, 306, 488, 708, 788, 847, 923, 925, 956, 1040, 1056, 1118, 1193, 1229, 1255, 1258, 1266, 1295, 1295, 1484, 1492, 1516, 3079, 3079, 3082, 3119, 3135, 3143, 3154
Zero-point energy: 267 kJ/mol
Entropy at 298.15 K (vibrations below 60 cm^-1 counted as 60): 316.0 J/(mol K)
Rotational constants (GHz): 10.148, 1.638, 1.497